Calculated reaction enthalpies from bond strengths (isolated molecules, 298.15 K, bond dissociation enthalpies in kJ/mol, from a machine-learned potential, ±2 kJ/mol)

C=CC1CC1OC(C)=O + hydrogen bromide (Br) → CC(=O)OC1CC1Br + ethylene (C=C)
Broken: C-C in C=CC1CC1OC(C)=O 461.5, Br-H in hydrogen bromide (Br) 364.7
Formed: C-Br in CC(=O)OC1CC1Br 320.7, C-H in ethylene (C=C) 462.1
ΔH = 826.2 - 782.8 = 43.4 kJ/mol

CC1CC1C=CC#N + hydrogen ([H][H]) → acrylonitrile (C=CC#N) + methylcyclopropane (CC1CC1)
Broken: C-C in CC1CC1C=CC#N 481.1, H-H in hydrogen ([H][H]) 435.4
Formed: C-H in acrylonitrile (C=CC#N) 474.5, C-H in methylcyclopropane (CC1CC1) 454.7
ΔH = 916.5 - 929.2 = -12.7 kJ/mol